One bond to hydrogen stretched or pressed, computed positions (Å) and forces (eV/Å, ±0.009). Atoms in the order of the SMILES, hydrogens last

molecule	bond	relaxed length (Å)	length (Å)	force on H, away from its neighbour (eV/Å)	energy above the relaxed shape (eV)
Cc1ccc([C@H](Cl)Cc2cccs2)cc1	C6–H21	1.09	1.30	-3.91	0.52

## Cc1ccc([C@H](Cl)Cc2cccs2)cc1

{"atoms": ["C", "C", "C", "C", "C", "C", "Cl", "C", "C", "C", "C", "C", "S", "C", "C", "H", "H", "H", "H", "H", "H", "H", "H", "H", "H", "H", "H", "H"],
 "positions": [[-3.16, -2.0, 1.43], [-1.95, -1.61, 0.63], [-0.71, -2.19, 0.89], [0.41, -1.86, 0.13], [0.31, -0.93, -0.9], [1.52, -0.47, -1.66], [2.43, -1.87, -2.33], [2.49, 0.34, -0.79], [1.84, 1.59, -0.28], [1.14, 1.76, 0.89], [0.59, 3.07, 1.02], [0.88, 3.87, -0.06], [1.82, 3.03, -1.22], [-0.92, -0.35, -1.16], [-2.04, -0.68, -0.4], [-3.61, -2.91, 1.03], [-3.91, -1.21, 1.41], [-2.9, -2.19, 2.47], [-0.61, -2.92, 1.68], [1.36, -2.33, 0.34], [1.16, 0.24, -2.69], [3.38, 0.58, -1.38], [2.81, -0.27, 0.05], [1.01, 0.97, 1.61], [0.01, 3.4, 1.86], [0.61, 4.89, -0.22], [-1.01, 0.39, -1.95], [-2.99, -0.21, -0.61]],
 "forces": [[-0.01, -0.01, -0.01], [-0.01, -0.01, 0.0], [0.0, 0.0, 0.0], [0.07, 0.0, -0.02], [-0.07, 0.12, -0.2], [-0.84, 1.79, -2.79], [-0.07, 0.1, 0.01], [-0.07, 0.11, -0.22], [-0.01, 0.01, 0.03], [0.01, 0.0, -0.02], [-0.01, 0.02, 0.0], [0.01, -0.03, 0.02], [-0.01, 0.01, -0.01], [-0.05, 0.02, 0.02], [-0.01, 0.01, 0.0], [0.01, 0.0, 0.01], [0.01, -0.01, 0.0], [0.0, 0.0, 0.0], [0.0, 0.0, 0.0], [-0.01, 0.0, 0.0], [1.07, -2.06, 3.15], [-0.01, -0.01, 0.01], [-0.03, -0.04, 0.0], [0.0, 0.0, 0.01], [0.01, -0.01, -0.01], [0.0, 0.0, 0.0], [0.01, -0.02, 0.0], [0.01, -0.01, 0.0]]}